## Computed conformers (gas phase, atoms numbered as in the SMILES, hydrogens last, machine-learned potential, ±0.004 eV)

### C1C[C@]23CCNC[C@@H]2CC[C@@H]3OCN1

| conformer | shape | ΔE (eV) |
| --- | --- | --- |
| 1 | C2 on C3 axial; C11 on C3 equatorial; C9 on C8 equatorial | 0.000 |
| 2 | C2 on C3 axial; C11 on C3 equatorial; C9 on C8 equatorial | 0.102 |
| 3 | differs in other angles | 0.248 |
| 4 | differs in other angles | 0.332 |

### O/N=C/CN(CF)C[P@](C#Cc1snnc1O)CF

| conformer | shape | ΔE (eV) |
| --- | --- | --- |
| 1 | H20-O1-N2-C3 176°; N2-C3-C4-N5 5°; C3-C4-N5-C6 77°; C4-N5-C6-F7 70°; C4-N5-C8-P9 100°; hydrogen bond O17-H···N2 1.94 Å | 0.000 |
| 2 | H20-O1-N2-C3 180°; N2-C3-C4-N5 -114°; C3-C4-N5-C6 -76°; C4-N5-C6-F7 69°; C4-N5-C8-P9 83° | 0.142 |
| 3 | H20-O1-N2-C3 180°; N2-C3-C4-N5 -113°; C3-C4-N5-C6 -157°; C4-N5-C6-F7 -63°; C4-N5-C8-P9 -125° | 0.168 |
| 4 | H20-O1-N2-C3 -177°; N2-C3-C4-N5 -110°; C3-C4-N5-C6 -151°; C4-N5-C6-F7 -67°; C4-N5-C8-P9 -125° | 0.214 |
| 5 | H20-O1-N2-C3 -180°; N2-C3-C4-N5 119°; C3-C4-N5-C6 -151°; C4-N5-C6-F7 -65°; C4-N5-C8-P9 -144° | 0.243 |

### NC[C@H]1CCCC[C@H](S(N)(=O)=O)OC1

| conformer | shape | ΔE (eV) |
| --- | --- | --- |
| 1 | H15-N1-C2-C3 -73°; N1-C2-C3-C4 60°; C7-C8-S9-N10 178°; C8-S9-N10-H29 58° | 0.000 |
| 2 | H15-N1-C2-C3 175°; N1-C2-C3-C4 178°; C7-C8-S9-N10 -175°; C8-S9-N10-H29 -129° | 0.023 |
| 3 | H15-N1-C2-C3 -166°; N1-C2-C3-C4 177°; C7-C8-S9-N10 -60°; C8-S9-N10-H29 -103° | 0.028 |
| 4 | H15-N1-C2-C3 169°; N1-C2-C3-C4 69°; C7-C8-S9-N10 -175°; C8-S9-N10-H29 -129° | 0.061 |
| 5 | H15-N1-C2-C3 -81°; N1-C2-C3-C4 -60°; C7-C8-S9-N10 -175°; C8-S9-N10-H29 -129° | 0.062 |

### NC[C@H]1CCCC[C@@H](S(N)(=O)=O)OC1

| conformer | shape | ΔE (eV) |
| --- | --- | --- |
| 1 | H15-N1-C2-C3 -172°; N1-C2-C3-C4 65°; C7-C8-S9-N10 64°; C8-S9-N10-H29 102° | 0.000 |
| 2 | H15-N1-C2-C3 63°; N1-C2-C3-C4 171°; C7-C8-S9-N10 63°; C8-S9-N10-H29 102° | 0.005 |
| 3 | H15-N1-C2-C3 -163°; N1-C2-C3-C4 171°; C7-C8-S9-N10 176°; C8-S9-N10-H29 128° | 0.008 |
| 4 | H15-N1-C2-C3 82°; N1-C2-C3-C4 172°; C7-C8-S9-N10 -174°; C8-S9-N10-H29 -104° | 0.019 |
| 5 | H15-N1-C2-C3 -64°; N1-C2-C3-C4 63°; C7-C8-S9-N10 -174°; C8-S9-N10-H29 -104° | 0.019 |

### C=C[C@H](O/C=C/[Si](C)(C)C)SC

| conformer | shape | ΔE (eV) |
| --- | --- | --- |
| 1 | C1-C2-C3-O4 5°; C2-C3-O4-C5 160°; C3-O4-C5-C6 3°; C5-C6-Si7-C8 1°; C2-C3-S11-C12 60° | 0.000 |
| 2 | C1-C2-C3-O4 148°; C2-C3-O4-C5 158°; C3-O4-C5-C6 2°; C5-C6-Si7-C8 -120°; C2-C3-S11-C12 65° | 0.060 |
| 3 | C1-C2-C3-O4 -135°; C2-C3-O4-C5 81°; C3-O4-C5-C6 -3°; C5-C6-Si7-C8 122°; C2-C3-S11-C12 -178° | 0.076 |
| 4 | C1-C2-C3-O4 -118°; C2-C3-O4-C5 -63°; C3-O4-C5-C6 175°; C5-C6-Si7-C8 -117°; C2-C3-S11-C12 -179° | 0.095 |
| 5 | C1-C2-C3-O4 -6°; C2-C3-O4-C5 -69°; C3-O4-C5-C6 -179°; C5-C6-Si7-C8 -180°; C2-C3-S11-C12 -174° | 0.107 |

### CCCO[C@H]1C[C@](OC(F)(F)F)(C(C)=O)C[C@H](OC)[C@H]1O

| conformer | shape | ΔE (eV) |
| --- | --- | --- |
| 1 | C1-C2-C3-O4 -64°; C2-C3-O4-C5 171°; C3-O4-C5-C6 72°; C6-C7-O8-C9 -52°; C7-O8-C9-F10 -165°; O4 on C5 equatorial; O8 on C7 equatorial; C13 on C7 axial; O18 on C17 axial; O21 on C20 axial; hydrogen bond O21-H···O4 2.21 Å | 0.000 |
| 2 | C1-C2-C3-O4 57°; C2-C3-O4-C5 76°; C3-O4-C5-C6 83°; C6-C7-O8-C9 -52°; C7-O8-C9-F10 -46°; O4 on C5 equatorial; O8 on C7 equatorial; C13 on C7 axial; O18 on C17 axial; O21 on C20 axial; hydrogen bond O21-H···O4 2.24 Å | 0.027 |
| 3 | C1-C2-C3-O4 -63°; C2-C3-O4-C5 109°; C3-O4-C5-C6 82°; C6-C7-O8-C9 -52°; C7-O8-C9-F10 -46°; O4 on C5 equatorial; O8 on C7 equatorial; C13 on C7 axial; O18 on C17 axial; O21 on C20 axial; hydrogen bond O21-H···O4 2.22 Å | 0.068 |
| 4 | C1-C2-C3-O4 -64°; C2-C3-O4-C5 166°; C3-O4-C5-C6 70°; C6-C7-O8-C9 -55°; C7-O8-C9-F10 81°; O4 on C5 equatorial; O8 on C7 equatorial; C13 on C7 axial; O18 on C17 axial; O21 on C20 axial; hydrogen bond O21-H···O4 2.22 Å | 0.090 |
| 5 | C1-C2-C3-O4 -60°; C2-C3-O4-C5 -75°; C3-O4-C5-C6 105°; C6-C7-O8-C9 170°; C7-O8-C9-F10 -83°; O4 on C5 axial; O8 on C7 axial; C13 on C7 equatorial; O18 on C17 equatorial; O21 on C20 equatorial; hydrogen bond O21-H···O4 2.18 Å | 0.159 |